Geometry and vibrations (calculated, isolated molecules, Å, at the energy minimum)

CC(=O)N[C@H]1CC[C@H]2OCc3n[nH]nc3[C@@H]2[C@@H](Br)[C@@H]1O, C12H17BrN4O3:

37
CC(=O)N[C@H]1CC[C@H]2OCc3n[nH]nc3[C@@H]2[C@@H](Br)[C@@H]1O
C -3.371 -2.624 -2.786
C -2.697 -1.565 -1.951
O -2.987 -0.383 -2.045
N -1.769 -2.016 -1.066
C -0.962 -1.064 -0.326
C -1.771 -0.486 0.834
C -0.962 0.360 1.815
C 0.074 1.238 1.141
O 0.277 2.364 1.992
C 0.919 3.456 1.352
C 2.137 2.948 0.664
N 3.109 3.647 0.087
N 3.890 2.695 -0.408
N 3.511 1.442 -0.207
C 2.381 1.584 0.487
C 1.441 0.524 0.972
C 1.491 -0.725 0.087
Br 3.134 -1.705 0.567
C 0.337 -1.726 0.165
O 0.604 -2.832 -0.677
H -3.301 -2.339 -3.833
H -2.941 -3.613 -2.646
H -4.425 -2.655 -2.519
H -1.379 -2.932 -1.199
H -0.710 -0.255 -1.019
H -2.236 -1.319 1.365
H -2.573 0.109 0.398
H -1.636 1.012 2.368
H -0.460 -0.266 2.556
H -0.294 1.595 0.169
H 0.239 3.928 0.636
H 1.158 4.176 2.130
H 4.733 2.913 -0.906
H 1.720 0.227 1.987
H 1.642 -0.459 -0.958
H 0.213 -2.069 1.197
H 1.463 -3.186 -0.423

Harmonic vibrations (cm^-1): 30, 44, 52, 57, 84, 98, 112, 123, 162, 187, 207, 221, 228, 272, 285, 314, 318, 361, 399, 415, 421, 428, 444, 485, 505, 510, 523, 556, 576, 607, 635, 656, 704, 710, 728, 766, 808, 829, 922, 957, 963, 998, 1006, 1010, 1021, 1050, 1057, 1061, 1093, 1108, 1125, 1127, 1136, 1145, 1171, 1179, 1187, 1198, 1215, 1233, 1242, 1261, 1272, 1288, 1291, 1306, 1338, 1348, 1355, 1364, 1366, 1384, 1394, 1405, 1412, 1412, 1423, 1438, 1466, 1481, 1493, 1500, 1505, 1514, 1534, 1549, 1574, 1739, 2986, 3011, 3012, 3023, 3038, 3045, 3055, 3058, 3101, 3104, 3117, 3119, 3142, 3150, 3638, 3684, 3768
Zero-point energy: 189.5 kcal/mol
Entropy at 298.15 K (vibrations below 60 cm^-1 counted as 60): 585.1 J/(mol K)
Rotational constants (GHz): 0.358, 0.201, 0.152

CCc1cccc(NC(=O)CCO)c1, C11H15NO2:

29
CCc1cccc(NC(=O)CCO)c1
C 0.669 -3.242 -2.255
C 0.389 -3.277 -0.753
C -0.600 -2.216 -0.351
C -1.963 -2.492 -0.309
C -2.870 -1.485 0.006
C -2.422 -0.203 0.281
C -1.056 0.080 0.244
N -0.673 1.405 0.534
C 0.577 1.928 0.679
O 1.605 1.287 0.521
C 0.593 3.393 1.076
C 1.996 3.971 1.000
O 2.869 3.356 1.922
C -0.146 -0.926 -0.073
H -0.246 -3.418 -2.820
H 1.397 -4.001 -2.536
H 1.060 -2.268 -2.548
H 0.003 -4.258 -0.474
H 1.321 -3.130 -0.206
H -2.316 -3.493 -0.519
H -3.929 -1.699 0.042
H -3.129 0.578 0.532
H -1.433 2.042 0.699
H 0.222 3.477 2.099
H -0.086 3.955 0.430
H 1.968 5.028 1.253
H 2.376 3.876 -0.021
H 2.916 2.433 1.649
H 0.909 -0.702 -0.099

Harmonic vibrations (cm^-1): 19, 29, 40, 67, 98, 132, 178, 214, 250, 259, 268, 315, 342, 407, 434, 460, 525, 536, 580, 582, 619, 636, 706, 711, 748, 791, 798, 894, 896, 913, 925, 940, 984, 996, 1005, 1016, 1075, 1081, 1092, 1108, 1125, 1173, 1187, 1208, 1229, 1269, 1274, 1284, 1332, 1350, 1363, 1391, 1402, 1412, 1442, 1456, 1480, 1496, 1504, 1512, 1515, 1517, 1580, 1645, 1658, 1739, 3026, 3037, 3038, 3046, 3087, 3088, 3107, 3119, 3120, 3166, 3177, 3200, 3237, 3628, 3774
Zero-point energy: 154.5 kcal/mol
Entropy at 298.15 K (vibrations below 60 cm^-1 counted as 60): 496.1 J/(mol K)
Rotational constants (GHz): 1.303, 0.324, 0.271

C=C(C)[C@@H]1C=C[C@H](c2ccc(F)cc2)C=C1, C15H15F:

31
C=C(C)[C@@H]1C=C[C@H](c2ccc(F)cc2)C=C1
C -1.391 0.766 4.109
C -0.842 0.520 2.917
C 0.623 0.254 2.749
C -1.690 0.497 1.659
C -1.666 -0.862 1.015
C -1.363 -1.080 -0.264
C -0.997 0.003 -1.239
C 0.323 -0.305 -1.923
C 0.392 -0.492 -3.301
C 1.603 -0.774 -3.929
C 2.740 -0.864 -3.152
F 3.915 -1.135 -3.746
C 2.712 -0.683 -1.779
C 1.495 -0.404 -1.173
C -0.959 1.354 -0.582
C -1.263 1.571 0.698
H -2.451 0.956 4.210
H -0.792 0.785 5.009
H 1.140 0.289 3.705
H 0.787 -0.728 2.300
H 1.074 0.991 2.081
H -2.718 0.708 1.974
H -1.916 -1.700 1.655
H -1.368 -2.092 -0.650
H -1.758 0.027 -2.028
H -0.509 -0.419 -3.895
H 1.668 -0.923 -4.997
H 3.627 -0.762 -1.211
H 1.452 -0.260 -0.101
H -0.660 2.185 -1.209
H -1.208 2.577 1.097

Harmonic vibrations (cm^-1): 18, 37, 58, 83, 111, 178, 194, 208, 232, 250, 345, 367, 388, 420, 422, 438, 482, 533, 562, 569, 586, 601, 645, 699, 726, 741, 753, 820, 830, 850, 853, 881, 917, 923, 926, 954, 968, 978, 998, 1002, 1021, 1025, 1034, 1041, 1074, 1110, 1112, 1176, 1185, 1215, 1222, 1261, 1264, 1272, 1313, 1320, 1335, 1348, 1353, 1399, 1410, 1438, 1450, 1454, 1484, 1503, 1549, 1644, 1657, 1680, 1699, 1729, 2997, 3002, 3028, 3089, 3129, 3140, 3149, 3150, 3170, 3172, 3177, 3186, 3213, 3215, 3229
Zero-point energy: 160.6 kcal/mol
Entropy at 298.15 K (vibrations below 60 cm^-1 counted as 60): 496.7 J/(mol K)
Rotational constants (GHz): 1.277, 0.264, 0.238

CCOc1cnn(CCO)c1CN, C8H15N3O2:

28
CCOc1cnn(CCO)c1CN
C -0.661 -3.140 -3.097
C -0.615 -1.691 -2.682
O -0.136 -1.638 -1.344
C -0.011 -0.381 -0.848
C -0.341 0.861 -1.411
N -0.047 1.849 -0.558
N 0.460 1.249 0.527
C 0.867 2.054 1.666
C -0.251 2.979 2.114
O -0.499 4.020 1.197
C 0.507 -0.102 0.405
C 1.004 -1.034 1.452
N 0.138 -0.996 2.637
H 0.331 -3.582 -3.038
H -1.018 -3.222 -4.121
H -1.331 -3.701 -2.449
H -1.609 -1.237 -2.730
H 0.054 -1.116 -3.328
H -0.768 1.092 -2.370
H 1.743 2.641 1.390
H 1.116 1.365 2.469
H 0.040 3.446 3.054
H -1.150 2.380 2.296
H -0.559 3.604 0.326
H 1.080 -2.020 0.988
H 2.009 -0.745 1.766
H 0.451 -1.678 3.315
H -0.804 -1.257 2.372

Harmonic vibrations (cm^-1): 12, 49, 82, 83, 104, 121, 152, 180, 228, 248, 266, 284, 305, 343, 379, 416, 461, 573, 599, 622, 670, 711, 728, 770, 820, 836, 863, 902, 929, 965, 978, 1049, 1074, 1094, 1111, 1131, 1156, 1174, 1190, 1207, 1215, 1248, 1280, 1308, 1314, 1360, 1383, 1398, 1400, 1406, 1418, 1437, 1470, 1477, 1482, 1493, 1510, 1511, 1520, 1534, 1555, 1635, 1655, 3010, 3012, 3026, 3051, 3053, 3064, 3066, 3096, 3134, 3139, 3142, 3266, 3495, 3584, 3698
Zero-point energy: 151.1 kcal/mol
Entropy at 298.15 K (vibrations below 60 cm^-1 counted as 60): 492.6 J/(mol K)
Rotational constants (GHz): 1.382, 0.447, 0.356

C=C(C)[C@H](O)[C@@H](O)CC(=O)OC, C8H14O4:

26
C=C(C)[C@H](O)[C@@H](O)CC(=O)OC
C 0.234 0.677 -3.079
C 0.555 0.153 -1.895
C 1.810 0.519 -1.160
C -0.335 -0.876 -1.244
O -0.885 -1.726 -2.232
C -1.504 -0.234 -0.484
O -2.364 -1.254 0.001
C -1.097 0.724 0.629
C -0.346 0.047 1.743
O -0.465 -1.119 2.047
O 0.461 0.890 2.391
C 1.164 0.312 3.502
H 0.867 1.417 -3.550
H -0.649 0.349 -3.608
H 2.345 1.315 -1.675
H 2.468 -0.349 -1.090
H 1.614 0.849 -0.138
H 0.261 -1.465 -0.534
H -1.625 -2.172 -1.804
H -2.083 0.323 -1.221
H -1.925 -1.629 0.775
H -0.513 1.556 0.242
H -2.004 1.141 1.071
H 1.739 1.123 3.932
H 0.459 -0.089 4.224
H 1.817 -0.484 3.156

Harmonic vibrations (cm^-1): 36, 52, 66, 102, 150, 165, 180, 187, 216, 274, 284, 301, 351, 361, 389, 476, 494, 531, 543, 593, 616, 647, 726, 770, 878, 887, 910, 934, 967, 985, 1018, 1031, 1069, 1106, 1115, 1126, 1186, 1210, 1224, 1246, 1263, 1294, 1315, 1325, 1399, 1402, 1415, 1444, 1450, 1452, 1468, 1484, 1494, 1498, 1503, 1508, 1705, 1767, 2985, 3029, 3059, 3070, 3077, 3087, 3126, 3130, 3151, 3155, 3188, 3246, 3723, 3772
Zero-point energy: 137.8 kcal/mol
Entropy at 298.15 K (vibrations below 60 cm^-1 counted as 60): 478.7 J/(mol K)
Rotational constants (GHz): 1.360, 0.639, 0.502

CC(C)[C@H](Br)C[C@@H]1CO1, C7H13BrO:

22
CC(C)[C@H](Br)C[C@@H]1CO1
C -2.147 0.871 0.254
C -0.796 1.207 -0.365
C -0.968 2.021 -1.640
C 0.099 -0.009 -0.579
Br -0.669 -1.238 -1.914
C 0.393 -0.794 0.689
C 1.515 -1.772 0.515
C 2.507 -1.980 1.566
O 2.819 -1.186 0.416
H -2.725 1.783 0.396
H -2.714 0.210 -0.401
H -2.045 0.387 1.224
H -0.234 1.818 0.350
H -1.571 1.477 -2.366
H -0.005 2.246 -2.101
H -1.469 2.963 -1.420
H 1.034 0.305 -1.039
H -0.504 -1.315 1.026
H 0.679 -0.077 1.465
H 1.346 -2.574 -0.194
H 2.417 -1.422 2.490
H 3.037 -2.921 1.627

Harmonic vibrations (cm^-1): 55, 68, 90, 135, 175, 221, 230, 253, 288, 327, 398, 457, 489, 508, 630, 795, 831, 879, 928, 936, 951, 978, 992, 1069, 1096, 1099, 1129, 1159, 1166, 1179, 1219, 1224, 1278, 1290, 1294, 1350, 1365, 1391, 1410, 1426, 1456, 1469, 1495, 1500, 1512, 1519, 1536, 2999, 3031, 3038, 3042, 3089, 3103, 3111, 3114, 3118, 3120, 3123, 3152, 3206
Zero-point energy: 119.4 kcal/mol
Entropy at 298.15 K (vibrations below 60 cm^-1 counted as 60): 433.1 J/(mol K)
Rotational constants (GHz): 1.481, 0.725, 0.573